Electron affinities of radicals, calculated (isolated molecules, 298.15 K, machine-learned potential, ±0.5 kcal/mol)

radical: anion, electron affinity (kcal/mol)
- FC(F)C1CCCC[N]1: FC(F)C1CCCC[N-]1, 28.6
- C[CH]C=O: C[CH-]C=O, 37.1
- [CH2]C(=O)N=C[Si](C)(C)C: [CH2-]C(=O)N=C[Si](C)(C)C, 50.0
- [NH]c1cc(-c2ccccc2)cc(C(F)(F)F)c1: [NH-]c1cc(-c2ccccc2)cc(C(F)(F)F)c1, 51.4
- [CH2]S(=O)CC(CC#N)OC(C)=O: [CH2-]S(=O)CC(CC#N)OC(C)=O, 51.5
- [CH2]C(=O)NC1CC(C(C)=O)C(=O)O1: [CH2-]C(=O)NC1CC(C(C)=O)C(=O)O1, 51.8
- CC(=O)OC([CH]S(C)=O)CC#N: CC(=O)OC([CH-]S(C)=O)CC#N, 53.7
- CN(C)CC(O)C[S]: CN(C)CC(O)C[S-], 55.8
- [CH2]C(=O)OC(CC#N)CS(C)=O: [CH2-]C(=O)OC(CC#N)CS(C)=O, 58.1
- [CH2]S(=O)(=O)c1nc(SC)co1: [CH2-]S(=O)(=O)c1nc(SC)co1, 65.1
- [CH2]C(=O)C1CC(NC(C)=O)OC1=O: [CH2-]C(=O)C1CC(NC(C)=O)OC1=O, 67.8
- CC(=O)NC1C[C](C(C)=O)C(=O)O1: CC(=O)NC1C[C-](C(C)=O)C(=O)O1, 71.0
- C#Cc1nnc(COC(=O)[N]C2CCCSC2)n1C#N: C#Cc1nnc(COC(=O)[N-]C2CCCSC2)n1C#N, 79.2
- CC(=O)[N]C1CC(C(C)=O)C(=O)O1: CC(=O)[N-]C1CC(C(C)=O)C(=O)O1, 79.7
- [C]#Cc1nnc(COC(=O)NC2CCCSC2)n1C#N: [C-]#Cc1nnc(COC(=O)NC2CCCSC2)n1C#N, 98.8